**Calculated reaction enthalpies from bond strengths (gas phase, 298.15 K, bond dissociation enthalpies in kJ/mol, machine-learned potential, ±2 kJ/mol)**

CSCOC(=O)CF + hydrogen ([H][H]) → CSCOC(C)=O + hydrogen fluoride (F)
Broken: C-F in CSCOC(=O)CF 437, H-H in hydrogen ([H][H]) 435
Formed: C-H in CSCOC(C)=O 412, F-H in hydrogen fluoride (F) 570
ΔH = 872 - 982 = -110 kJ/mol

C=Cc1ccc2cc(Br)oc2c1 + hydrogen ([H][H]) → Brc1cc2ccccc2o1 + ethylene (C=C)
Broken: C-C in C=Cc1ccc2cc(Br)oc2c1 487, H-H in hydrogen ([H][H]) 435
Formed: C-H in Brc1cc2ccccc2o1 474, C-H in ethylene (C=C) 462
ΔH = 922 - 936 = -14 kJ/mol

Oc1cocc1Br + chlorine (ClCl) → Oc1coc(Cl)c1Br + hydrogen chloride (Cl)
Broken: C-H in Oc1cocc1Br 506, Cl-Cl in chlorine (ClCl) 242
Formed: C-Cl in Oc1coc(Cl)c1Br 427, H-Cl in hydrogen chloride (Cl) 431
ΔH = 748 - 858 = -110 kJ/mol

CC(C)c1cccnc1C1CC1 + hydrogen ([H][H]) → 2-cyclopropylpyridine (c1ccc(C2CC2)nc1) + propane (CCC)
Broken: C-C in CC(C)c1cccnc1C1CC1 416, H-H in hydrogen ([H][H]) 435
Formed: C-H in 2-cyclopropylpyridine (c1ccc(C2CC2)nc1) 465, C-H in propane (CCC) 412
ΔH = 851 - 877 = -26 kJ/mol